**Reaction enthalpies from bond strengths, calculated (isolated molecules, 298.15 K, bond dissociation enthalpies in kJ/mol, ±2 kJ/mol)**

CNC(=O)CC(=O)OC + hydrogen peroxide, OO → methanol, CO + COC(=O)CC(=O)NO; broken C-N in CNC(=O)CC(=O)OC 408, O-O in hydrogen peroxide, OO 210; formed C-O in methanol, CO 384, N-O in COC(=O)CC(=O)NO 304; ΔH 618 - 688 = -70 kJ/mol